Geometry (computed, gas phase, Å, at the energy minimum)

**CC(C)[C@H]1C(=O)NC(=O)[C@@H]1B(O)O, C7H12BNO4**

Rotational constants (GHz): 0.970, 0.721, 0.514

25
CC(C)[C@H]1C(=O)NC(=O)[C@@H]1B(O)O C7H12BNO4
C 2.312 -0.352 -0.199
C 1.268 0.499 -0.912
C 1.304 1.941 -0.422
C -0.149 -0.079 -0.784
C -0.202 -1.489 -1.350
O 0.151 -1.861 -2.438
N -0.739 -2.320 -0.372
C -1.070 -1.671 0.794
O -1.592 -2.195 1.757
C -0.704 -0.217 0.642
B -1.919 0.714 1.072
O -2.047 1.921 0.459
O -2.790 0.337 2.037
H 3.305 0.066 -0.358
H 2.143 -0.379 0.879
H 2.321 -1.377 -0.572
H 1.496 0.485 -1.980
H 0.566 2.554 -0.937
H 2.291 2.372 -0.587
H 1.092 1.998 0.647
H -0.816 0.532 -1.395
H -0.899 -3.304 -0.516
H 0.077 -0.030 1.388
H -2.794 2.416 0.804
H -2.605 -0.563 2.340

**CS[C@]12C[C@H](C(C)C)CO[C@@]1(C=O)C[C@@H](C)N2, C13H23NO2S**

Rotational constants (GHz): 0.538, 0.337, 0.307

40
CS[C@]12C[C@H](C(C)C)CO[C@@]1(C=O)C[C@@H](C)N2 C13H23NO2S
C 1.001 3.445 -0.602
S 0.282 2.314 -1.805
C -0.179 0.930 -0.687
C 1.066 0.265 -0.114
C 0.773 -1.053 0.606
C 2.067 -1.781 0.995
C 2.948 -0.922 1.897
C 1.780 -3.114 1.683
C -0.096 -1.906 -0.305
O -1.283 -1.221 -0.698
C -1.083 -0.063 -1.478
C -0.617 -0.387 -2.885
O -0.384 -1.500 -3.286
C -2.423 0.667 -1.502
C -2.405 1.567 -0.239
C -3.473 1.209 0.775
N -1.062 1.432 0.354
H 2.000 3.135 -0.306
H 0.345 3.503 0.263
H 1.059 4.415 -1.089
H 1.554 0.974 0.553
H 1.754 0.066 -0.941
H 0.215 -0.855 1.529
H 2.618 -1.985 0.070
H 3.830 -1.481 2.207
H 2.404 -0.633 2.799
H 3.290 -0.015 1.403
H 2.710 -3.578 2.010
H 1.273 -3.819 1.028
H 1.156 -2.962 2.566
H -0.454 -2.798 0.203
H 0.470 -2.215 -1.188
H -0.524 0.488 -3.551
H -2.522 1.266 -2.406
H -3.223 -0.071 -1.481
H -2.530 2.605 -0.546
H -4.466 1.364 0.356
H -3.385 0.159 1.059
H -3.379 1.826 1.668
H -1.106 0.732 1.086

**N#CCC(=O)O/N=C\B(O)O, C4H5BN2O4**

Rotational constants (GHz): 1.672, 0.759, 0.524

16
N#CCC(=O)O/N=C\B(O)O C4H5BN2O4
N 2.363 0.354 1.592
C 1.308 0.396 2.061
C -0.040 0.441 2.617
C -1.150 0.274 1.589
O -2.304 0.322 1.876
O -0.623 0.064 0.359
N -1.639 -0.108 -0.643
C -1.090 -0.308 -1.779
B 0.430 -0.392 -2.233
O 0.567 -0.654 -3.558
O 1.525 -0.235 -1.466
H -0.160 -0.347 3.359
H -0.201 1.392 3.123
H -1.849 -0.441 -2.545
H 1.490 -0.705 -3.818
H 1.373 -0.052 -0.535

**NS(=O)(=O)CC[C@H]1CC[C@H]2CCOCC[C@H]21, C11H21NO3S**

Rotational constants (GHz): 1.104, 0.196, 0.177

37
NS(=O)(=O)CC[C@H]1CC[C@H]2CCOCC[C@H]21 C11H21NO3S
N 2.499 -0.965 3.962
S 1.534 -2.235 3.543
O 2.265 -3.436 3.796
O 0.249 -2.005 4.125
C 1.381 -2.060 1.790
C 0.682 -0.776 1.373
C 0.565 -0.671 -0.141
C -0.394 -1.667 -0.789
C -0.517 -1.157 -2.228
C -0.238 0.369 -2.168
C -1.365 1.176 -2.807
C -1.326 2.678 -2.561
O -2.010 3.057 -1.383
C -1.323 2.771 -0.185
C -1.084 1.293 0.106
C 0.078 0.688 -0.683
H 2.017 -0.341 4.593
H 3.375 -1.293 4.343
H 0.822 -2.946 1.487
H 2.391 -2.134 1.387
H 1.242 0.076 1.763
H -0.307 -0.757 1.832
H 1.560 -0.839 -0.573
H -0.046 -2.699 -0.740
H -1.358 -1.622 -0.276
H 0.215 -1.651 -2.866
H -1.500 -1.364 -2.652
H 0.672 0.576 -2.736
H -2.335 0.817 -2.456
H -1.341 0.991 -3.884
H -0.291 3.045 -2.532
H -1.842 3.200 -3.365
H -0.357 3.296 -0.177
H -1.943 3.200 0.600
H -2.014 0.741 -0.047
H -0.855 1.232 1.172
H 0.900 1.409 -0.627

**NS(=O)(=O)CC[C@H]1CC[C@@H]2CCOCC[C@@H]21, C11H21NO3S**

Rotational constants (GHz): 1.116, 0.190, 0.172

37
NS(=O)(=O)CC[C@H]1CC[C@@H]2CCOCC[C@@H]21 C11H21NO3S
N 2.192 -2.964 3.085
S 3.090 -1.595 2.883
O 4.461 -1.986 2.788
O 2.649 -0.648 3.859
C 2.585 -1.021 1.289
C 1.120 -0.623 1.227
C 0.724 -0.110 -0.151
C 0.837 -1.137 -1.276
C 0.002 -0.507 -2.383
C -1.232 0.047 -1.657
C -1.896 1.179 -2.429
C -3.152 1.755 -1.787
O -2.899 2.757 -0.823
C -2.338 2.288 0.385
C -0.898 1.804 0.264
C -0.743 0.365 -0.211
H 1.592 -2.883 3.893
H 2.787 -3.778 3.129
H 2.830 -1.821 0.591
H 3.243 -0.174 1.090
H 0.500 -1.489 1.474
H 0.932 0.140 1.985
H 1.366 0.742 -0.406
H 0.388 -2.082 -0.954
H 1.864 -1.341 -1.578
H -0.261 -1.199 -3.182
H 0.561 0.319 -2.832
H -1.966 -0.761 -1.582
H -1.193 1.997 -2.603
H -2.170 0.790 -3.415
H -3.750 0.949 -1.340
H -3.762 2.245 -2.544
H -2.966 1.489 0.802
H -2.385 3.139 1.062
H -0.439 1.882 1.255
H -0.353 2.492 -0.387
H -1.318 -0.260 0.481

**C=C(CC)CO/C=C/c1ccco1, C11H14O2**

Rotational constants (GHz): 3.132, 0.249, 0.240

27
C=C(CC)CO/C=C/c1ccco1 C11H14O2
C 2.489 -2.159 -1.371
C 1.282 -1.602 -1.483
C 0.431 -1.650 -2.720
C 1.044 -2.377 -3.904
C 0.675 -0.895 -0.312
O 0.392 0.448 -0.695
C -0.207 1.219 0.237
C -0.564 0.860 1.479
C -1.205 1.773 2.397
C -1.664 1.609 3.669
C -2.209 2.870 4.071
C -2.041 3.702 3.017
O -1.431 3.054 1.986
H 3.052 -2.079 -0.452
H 2.944 -2.706 -2.184
H -0.525 -2.113 -2.454
H 0.187 -0.623 -2.998
H 1.975 -1.904 -4.217
H 0.361 -2.364 -4.751
H 1.259 -3.418 -3.664
H -0.263 -1.380 -0.016
H 1.354 -0.898 0.544
H -0.379 2.218 -0.135
H -0.392 -0.136 1.858
H -1.617 0.700 4.242
H -2.663 3.119 5.013
H -2.286 4.733 2.842